Bond lengths and angles (calculated, gas phase, atoms numbered as in the SMILES, hydrogens last)

O=C1NC(=O)[C@@H](c2ccc(Cl)cc2)[C@H]1CCO

| bond | length (Å) |
| --- | --- |
| O1=C2 | 1.210 |
| C2-N3 | 1.379 |
| N3-C4 | 1.389 |
| C4=O5 | 1.202 |
| C4-C6 | 1.525 |
| C6-C7 | 1.504 |
| C7:C8 | 1.393 |
| C8:C9 | 1.390 |
| C9:C10 | 1.387 |
| C10-Cl11 | 1.730 |
| C10:C12 | 1.388 |
| C12:C13 | 1.388 |
| C6-C14 | 1.549 |
| C14-C15 | 1.535 |
| C15-C16 | 1.527 |
| C16-O17 | 1.415 |
| C14-C2 | 1.516 |
| C13:C7 | 1.395 |

| angle | value (degrees) |
| --- | --- |
| O1-C2-N3 | 124.9 |
| O1-C2-C14 | 127.4 |
| N3-C2-C14 | 107.7 |
| C2-N3-C4 | 114.3 |
| N3-C4-O5 | 124.7 |
| N3-C4-C6 | 106.7 |
| O5-C4-C6 | 128.6 |
| C4-C6-C7 | 115.8 |
| C4-C6-C14 | 104.0 |
| C7-C6-C14 | 116.3 |
| C6-C7-C8 | 122.7 |
| C6-C7-C13 | 118.5 |
| C8-C7-C13 | 118.7 |
| C7-C8-C9 | 120.7 |

CN(CF)[C@@H]1[C@@H](OCCBr)CCC[C@@H]1C(F)(F)F

| bond | length (Å) |
| --- | --- |
| C1-N2 | 1.453 |
| N2-C3 | 1.393 |
| C3-F4 | 1.435 |
| N2-C5 | 1.461 |
| C5-C6 | 1.544 |
| C6-O7 | 1.430 |
| O7-C8 | 1.407 |
| C8-C9 | 1.514 |
| C9-Br10 | 1.944 |
| C6-C11 | 1.523 |
| C11-C12 | 1.523 |
| C12-C13 | 1.523 |
| C13-C14 | 1.530 |
| C14-C15 | 1.511 |
| C15-F16 | 1.339 |
| C15-F17 | 1.344 |
| C15-F18 | 1.339 |
| C14-C5 | 1.541 |

| angle | value (degrees) |
| --- | --- |
| C1-N2-C3 | 114.7 |
| C1-N2-C5 | 120.3 |
| C3-N2-C5 | 114.5 |
| N2-C3-F4 | 113.2 |
| N2-C5-C6 | 115.6 |
| N2-C5-C14 | 115.1 |
| C6-C5-C14 | 109.9 |
| C5-C6-O7 | 107.3 |
| C5-C6-C11 | 114.5 |
| O7-C6-C11 | 107.3 |
| C6-O7-C8 | 114.6 |
| O7-C8-C9 | 114.8 |
| C8-C9-Br10 | 111.6 |
| C6-C11-C12 | 111.5 |

CN(CF)[C@@H]1[C@@H](OCCBr)CCC[C@H]1C(F)(F)F

| bond | length (Å) |
| --- | --- |
| C1-N2 | 1.448 |
| N2-C3 | 1.395 |
| C3-F4 | 1.422 |
| N2-C5 | 1.453 |
| C5-C6 | 1.534 |
| C6-O7 | 1.414 |
| O7-C8 | 1.405 |
| C8-C9 | 1.503 |
| C9-Br10 | 1.944 |
| C6-C11 | 1.520 |
| C11-C12 | 1.519 |
| C12-C13 | 1.521 |
| C13-C14 | 1.530 |
| C14-C15 | 1.519 |
| C15-F16 | 1.340 |
| C15-F17 | 1.337 |
| C15-F18 | 1.343 |
| C14-C5 | 1.541 |

| angle | value (degrees) |
| --- | --- |
| C1-N2-C3 | 115.2 |
| C1-N2-C5 | 118.4 |
| C3-N2-C5 | 119.9 |
| N2-C3-F4 | 114.3 |
| N2-C5-C6 | 114.2 |
| N2-C5-C14 | 111.5 |
| C6-C5-C14 | 110.6 |
| C5-C6-O7 | 106.9 |
| C5-C6-C11 | 112.5 |
| O7-C6-C11 | 108.7 |
| C6-O7-C8 | 114.9 |
| O7-C8-C9 | 108.3 |
| C8-C9-Br10 | 111.4 |
| C6-C11-C12 | 112.0 |